A distorted molecule, calculated positions (Å), relaxed positions (Å), forces (eV/Å, ±0.009) and work on the way back, half of force times distance (eV). Atoms in the order of the SMILES, hydrogens last

C=CC[C@@H](C=C)C[C@H](C=C)CCl

atom x y z x0 y0 z0 Fx Fy Fz work
C1 -3.51 -0.34 -0.10 -3.51 -0.34 -0.10 0.15 0.07 -0.15 0.00
C2 -2.47 -1.16 -0.17 -2.47 -1.16 -0.17 0.51 -1.03 -0.77 0.00
C3 -1.42 -1.26 -1.30 -1.43 -1.14 -1.24 -0.91 8.69 3.67 0.64
C4 -0.03 -0.77 -0.71 -0.03 -0.77 -0.71 -0.22 -0.95 -0.52 0.00
C5 1.00 -1.01 -1.78 1.00 -1.01 -1.78 0.16 0.04 0.10 0.00
C6 2.06 -1.80 -1.65 2.06 -1.80 -1.65 0.04 -0.02 -0.05 0.00
C7 0.00 0.69 -0.26 0.00 0.69 -0.26 -0.42 -0.09 -0.18 0.00
C8 1.25 1.06 0.53 1.25 1.06 0.53 -0.01 -0.07 0.02 0.00
C9 1.30 0.51 1.93 1.30 0.51 1.93 0.02 0.00 0.00 0.00
C10 0.30 -0.08 2.59 0.30 -0.08 2.59 -0.02 0.01 -0.03 0.00
C11 1.49 2.56 0.55 1.49 2.56 0.55 -0.01 0.02 -0.03 0.00
Cl12 0.14 3.47 1.29 0.14 3.47 1.29 0.00 0.00 0.01 0.00
H13 -4.22 -0.40 0.71 -4.22 -0.40 0.71 0.11 0.07 0.06 0.00
H14 -3.67 0.42 -0.85 -3.67 0.42 -0.85 -0.06 -0.03 -0.06 0.00
H15 -2.33 -1.91 0.61 -2.33 -1.91 0.61 -0.08 0.05 0.09 0.00
H16 -1.37 -2.13 -1.71 -1.37 -2.13 -1.71 0.37 -5.46 -2.55 0.00
H17 -1.72 -0.43 -2.02 -1.72 -0.43 -2.02 0.29 -1.30 0.32 0.00
H18 0.20 -1.42 0.14 0.20 -1.42 0.14 0.07 0.03 0.02 0.00
H19 0.85 -0.47 -2.71 0.85 -0.47 -2.71 0.00 0.00 0.00 0.00
H20 2.24 -2.35 -0.73 2.24 -2.35 -0.73 0.00 0.01 0.00 0.00
H21 2.77 -1.93 -2.46 2.77 -1.93 -2.46 -0.02 -0.02 0.01 0.00
H22 -0.06 1.33 -1.14 -0.06 1.33 -1.14 0.00 0.00 0.01 0.00
H23 -0.89 0.91 0.34 -0.89 0.91 0.34 0.01 0.02 -0.01 0.00
H24 2.12 0.65 0.00 2.12 0.65 0.00 0.02 -0.01 -0.01 0.00
H25 2.25 0.64 2.44 2.25 0.64 2.44 0.00 0.00 0.00 0.00
H26 -0.67 -0.24 2.14 -0.67 -0.24 2.14 0.01 0.00 0.00 0.00
H27 0.44 -0.42 3.60 0.44 -0.42 3.60 0.00 -0.01 0.02 0.00
H28 2.38 2.82 1.12 2.38 2.82 1.12 -0.01 -0.02 0.00 0.00
H29 1.59 2.95 -0.46 1.59 2.95 -0.46 0.00 -0.01 0.01 0.00

Sum of the work: 0.64 eV. Energy above the relaxed shape: 0.56 eV